Bonds broken and formed (computed, gas phase, 298.15 K, bond dissociation enthalpies in kJ/mol, from a machine-learned potential, ±3 kJ/mol)

CC(=O)c1cccc(NC(=O)CC(=O)O)c1 + methane (C) -> CC(=O)CC(=O)O + CC(=O)c1cccc(N)c1; broken C-N in CC(=O)c1cccc(NC(=O)CC(=O)O)c1 367.7, C-H in methane (C) 438.0; formed C-C in CC(=O)CC(=O)O 359.8, N-H in CC(=O)c1cccc(N)c1 383.4; ΔH 805.7 - 743.2 = 62.5 kJ/mol

CC(=O)c1cccc(NC(=O)CN)c1 + methane (C) -> Cc1cccc(NC(=O)CN)c1 + acetaldehyde (CC=O); broken C-C in CC(=O)c1cccc(NC(=O)CN)c1 411.3, C-H in methane (C) 438.0; formed C-C in Cc1cccc(NC(=O)CN)c1 431.4, C-H in acetaldehyde (CC=O) 372.9; ΔH 849.3 - 804.3 = 45.0 kJ/mol